Reaction energies, calculated (gas phase, 298.15 K, ±0.8 kcal/mol):

{"reaction": "N#Cc1cccc2ccc(CN)cc12 + O (water) -> NCc1ccc2cccc(C(N)=O)c2c1", "type": "addition of water to the C≡N bond", "reaction_enthalpy_kcal_per_mol": -14.9, "delta_g_kcal_per_mol": -3.5, "log10_k": 2.6}
{"reaction": "N#Cc1cccc2ccc(CN)cc12 + C (methane) -> C#N (hydrogen cyanide) + Cc1cccc2ccc(CN)cc12", "type": "exchange of groups with methane", "reaction_enthalpy_kcal_per_mol": 10.0, "delta_g_kcal_per_mol": 9.6, "log10_k": -7.1}